**Interaction energies, computed (gas phase, molecules kept rigid in the shapes that they have in contact, zero with the same shapes far apart, from a machine-learned potential, ±0.004 eV)**

**CN(C)C and c1ccncc1, N···C**

distance (Å)	energy (eV)
2.98	-0.074
3.18	-0.167
3.38	-0.188
3.58	-0.178
3.78	-0.154
4.08	-0.116
4.38	-0.085
4.88	-0.049
5.38	-0.029
6.38	-0.011
7.38	-0.005
9.38	-0.001

**CCC=N and CN, N···N**

distance (Å)	energy (eV)
2.72	-0.082
2.92	-0.173
3.12	-0.193
3.32	-0.182
3.52	-0.159
3.82	-0.123
4.12	-0.092
4.62	-0.056
5.12	-0.035
6.12	-0.015
7.12	-0.008
9.12	-0.003